Computed conformers (gas phase, atoms numbered as in the SMILES, hydrogens last, ±0.1 kcal/mol)

CN(C)C/C=C\COS(C)(=O)=O

conformer: shape | energy above the lowest (kcal/mol)
1: C1-N2-C4-C5 -176°; N2-C4-C5-C6 61°; C5-C6-C7-O8 -121°; C6-C7-O8-S9 159°; C7-O8-S9-C10 -85° | 0.00
2: C1-N2-C4-C5 -71°; N2-C4-C5-C6 113°; C5-C6-C7-O8 -114°; C6-C7-O8-S9 173°; C7-O8-S9-C10 180° | 0.43
3: C1-N2-C4-C5 -167°; N2-C4-C5-C6 -115°; C5-C6-C7-O8 120°; C6-C7-O8-S9 -170°; C7-O8-S9-C10 -177° | 0.48
4: C1-N2-C4-C5 170°; N2-C4-C5-C6 130°; C5-C6-C7-O8 115°; C6-C7-O8-S9 -71°; C7-O8-S9-C10 -149° | 0.68
5: C1-N2-C4-C5 168°; N2-C4-C5-C6 122°; C5-C6-C7-O8 115°; C6-C7-O8-S9 -180°; C7-O8-S9-C10 -179° | 0.88

NC(=O)[C@@H](NCOCCl)c1c[nH]c(CCO)n1

1: H18-N1-C2-O3 173°; N1-C2-C4-N5 -15°; C2-C4-N5-C6 -87°; C4-N5-C6-O7 -61°; N5-C6-O7-C8 167°; hydrogen bond N5-H···N17 2.16 Å; hydrogen bond N12-H···O16 2.19 Å | 0.00
2: H18-N1-C2-O3 -163°; N1-C2-C4-N5 175°; C2-C4-N5-C6 -63°; C4-N5-C6-O7 -54°; N5-C6-O7-C8 163°; hydrogen bond N1-H···N17 2.30 Å; hydrogen bond O16-H···N17 2.05 Å | 2.09
3: H18-N1-C2-O3 -12°; N1-C2-C4-N5 176°; C2-C4-N5-C6 -63°; C4-N5-C6-O7 -55°; N5-C6-O7-C8 167°; hydrogen bond N1-H···N17 2.20 Å; hydrogen bond N12-H···O16 2.15 Å | 2.23
4: H18-N1-C2-O3 169°; N1-C2-C4-N5 -75°; C2-C4-N5-C6 -47°; C4-N5-C6-O7 -70°; N5-C6-O7-C8 143°; hydrogen bond N1-H···N17 2.10 Å; hydrogen bond N12-H···O16 2.16 Å | 2.78
5: H18-N1-C2-O3 -174°; N1-C2-C4-N5 140°; C2-C4-N5-C6 175°; C4-N5-C6-O7 84°; N5-C6-O7-C8 62°; hydrogen bond N12-H···O16 2.19 Å | 3.43

O=C[C@@H]1C[C@H]1F

conformer: shape; energy above the lowest (kcal/mol)
1: O1-C2-C3-C4 27°; 0.00
2: O1-C2-C3-C4 -146°; 1.55

C=CCOC(=O)c1cccc(N(C)C)c1

conformer: shape | energy above the lowest (kcal/mol)
1: C1-C2-C3-O4 117°; C2-C3-O4-C5 80°; C3-O4-C5-O6 0°; O4-C5-C7-C8 2°; C10-C11-N12-C13 163° | 0.00
2: C1-C2-C3-O4 124°; C2-C3-O4-C5 176°; C3-O4-C5-O6 0°; O4-C5-C7-C8 -2°; C10-C11-N12-C13 -20° | 0.10
3: C1-C2-C3-O4 -3°; C2-C3-O4-C5 174°; C3-O4-C5-O6 -1°; O4-C5-C7-C8 -4°; C10-C11-N12-C13 19° | 0.18
4: C1-C2-C3-O4 -124°; C2-C3-O4-C5 -176°; C3-O4-C5-O6 0°; O4-C5-C7-C8 -178°; C10-C11-N12-C13 164° | 0.36
5: C1-C2-C3-O4 0°; C2-C3-O4-C5 -179°; C3-O4-C5-O6 0°; O4-C5-C7-C8 -180°; C10-C11-N12-C13 -17° | 0.38

CC(=O)Nc1c(C)c(S(=O)(=O)c2nnsn2)cc(CC(N)=O)c1F

1: C1-C2-N4-C5 -170°; C2-N4-C5-C6 -64°; C6-C8-S9-O10 179°; C8-S9-C12-N13 56°; C17-C18-C19-C20 93° | 0.00
2: C1-C2-N4-C5 172°; C2-N4-C5-C6 63°; C6-C8-S9-O10 55°; C8-S9-C12-N13 135°; C17-C18-C19-C20 103° | 0.91
3: C1-C2-N4-C5 171°; C2-N4-C5-C6 64°; C6-C8-S9-O10 -36°; C8-S9-C12-N13 66°; C17-C18-C19-C20 103° | 1.36
4: C1-C2-N4-C5 171°; C2-N4-C5-C6 64°; C6-C8-S9-O10 49°; C8-S9-C12-N13 -58°; C17-C18-C19-C20 -88° | 1.48
5: C1-C2-N4-C5 170°; C2-N4-C5-C6 62°; C6-C8-S9-O10 -41°; C8-S9-C12-N13 -137°; C17-C18-C19-C20 -104° | 3.02

C[Si](C)(C)C#CCC=O

conformer: shape; energy above the lowest (kcal/mol)
1: C6-C7-C8-O9 139°; 0.00
2: C6-C7-C8-O9 0°; 0.94